# Conformers (calculated, gas phase, atoms numbered as in the SMILES, hydrogens last, ±0.1 kcal/mol)

## C1CC[C@H]2CSCOC[C@@H]2C1

conformer: shape, ΔE (kcal/mol)
- 1: C5 on C4 equatorial; C9 on C10 equatorial, 0.00
- 2: C5 on C4 equatorial; C9 on C10 equatorial, 0.62
- 3: C5 on C4 equatorial; C9 on C10 equatorial, 1.86
- 4: differs in other angles, 7.22

## C1CC[C@@H]2COCSC[C@@H]2C1

- 1: C5 on C4 axial; C9 on C10 equatorial, 0.00
- 2: C5 on C4 axial; C9 on C10 equatorial, 0.54
- 3: differs in other angles, 4.75
- 4: differs in other angles, 6.09
- 5: differs in other angles, 6.73

## C1CC[C@H]2CSCS[C@@H]2CC1

- 1: C3 on C4 equatorial; C10 on C9 equatorial, 0.00
- 2: C3 on C4 equatorial; C10 on C9 equatorial, 0.12
- 3: C3 on C4 equatorial; C10 on C9 equatorial, 0.94
- 4: C3 on C4 equatorial; C10 on C9 equatorial, 2.57
- 5: differs in other angles, 2.67